Computed geometry (gas phase, Å, at the energy minimum)

47
C16H23N3O4Si
H 2.481 -0.115 3.119
H -0.196 1.378 -2.018
H 1.522 -0.824 -1.005
C -3.054 -0.924 -0.930
C 2.990 2.817 -0.081
H 0.405 3.033 -2.039
O -3.149 -0.012 0.147
H -4.266 -4.835 0.868
C -2.976 -2.339 -0.475
H 1.295 -2.183 2.386
H 4.037 1.029 -2.608
H 3.995 2.504 0.203
C -0.767 -0.288 0.628
C 1.593 -1.972 1.358
C -3.598 -4.145 0.387
O -4.998 0.365 -1.589
C -2.101 1.383 1.716
C -1.988 0.330 0.810
C 0.120 1.234 2.232
H -3.059 1.866 1.866
N -1.965 -3.132 -0.552
O -4.517 -1.494 -2.719
H 3.080 3.738 -0.660
H 0.872 -2.442 0.690
H 3.155 -0.595 -0.452
C 0.336 0.178 1.354
H 3.703 -0.414 1.886
N -1.068 1.829 2.415
H -2.168 -0.724 -1.538
H 2.913 1.155 1.969
O -4.055 -2.901 0.114
C 1.698 -0.458 1.122
H 2.564 -2.436 1.180
C 3.002 1.344 -2.747
H 0.930 1.635 2.824
H 2.512 0.603 -3.382
C 2.754 0.085 2.083
H 3.012 2.291 -3.290
Si 2.116 1.522 -1.110
C 0.372 2.116 -1.448
H 2.436 3.055 0.828
C -4.276 -0.725 -1.838
H -4.624 0.798 -0.808
H -0.176 2.330 -0.530
H -0.650 -1.119 -0.051
N -2.381 -4.340 0.021
C 2.137 -0.205 -0.339
SMILES: CC(C)(C[Si](C)(C)C)c1cncc(O[C@H](C(=O)O)c2nnco2)c1

32
C9H19N3Si
C 0.662 -1.255 -0.282
H 0.369 -3.374 -0.523
H -1.349 0.970 -2.579
C 2.567 0.471 2.114
H -3.693 0.072 0.894
H 0.913 -2.900 1.095
C 3.233 0.822 0.942
N 1.533 -0.311 1.795
H -1.425 -1.676 -0.299
C 0.846 -0.977 -1.766
H -0.821 -1.158 1.258
C -0.765 -0.950 0.187
H -0.811 3.105 0.158
C 1.027 -2.705 0.030
H -2.731 1.857 -1.944
Si -1.520 0.761 -0.092
C -2.977 0.876 1.073
H -2.653 0.809 2.113
H 0.548 2.121 -0.388
C -0.316 2.139 0.277
H 0.054 2.073 1.301
H 1.837 -1.272 -2.099
H 2.057 -2.910 -0.260
N 2.602 0.252 -0.089
H 2.768 0.731 3.138
C -2.154 0.935 -1.845
N 1.598 -0.398 0.476
H 0.716 0.078 -1.994
H -2.812 0.105 -2.111
H 0.099 -1.551 -2.315
H 4.101 1.436 0.786
H -3.504 1.823 0.947
SMILES: CC(C)(C[Si](C)(C)C)n1nccn1